Computed electron affinities of radicals (isolated molecules, 298.15 K, from a machine-learned potential, ±0.5 kcal/mol)

radical,anion,electron affinity (kcal/mol)
[CH2]S(=O)(=O)CNCS,[CH2-]S(=O)(=O)CNCS,58.5
CS(=O)(=O)[CH]NCS,CS(=O)(=O)[CH-]NCS,41.8
CS(=O)(=O)CNC[S],CS(=O)(=O)CNC[S-],62.0
O=C([N]c1nnsn1)NC1CNc2cc3ccccc3cc2C1,O=C([N-]c1nnsn1)NC1CNc2cc3ccccc3cc2C1,80.3
O=C([N]C1CNc2cc3ccccc3cc2C1)Nc1nnsn1,O=C([N-]C1CNc2cc3ccccc3cc2C1)Nc1nnsn1,76.1
O=C(Nc1nnsn1)NC1C[N]c2cc3ccccc3cc2C1,O=C(Nc1nnsn1)NC1C[N-]c2cc3ccccc3cc2C1,48.8
COC(=O)c1cccc([N]C(=O)CC2CC2)c1,COC(=O)c1cccc([N-]C(=O)CC2CC2)c1,67.8
COC(=O)c1cccc(NC(=O)[CH]C2CC2)c1,COC(=O)c1cccc(NC(=O)[CH-]C2CC2)c1,41.7
[NH]C(=O)c1ccc(C2CC2)[nH]1,[NH-]C(=O)c1ccc(C2CC2)[nH]1,68.0
NC(=O)C1=CC=C(C2CC2)[N]1,NC(=O)c1ccc(C2CC2)[n-]1,59.0
[NH]C(O)C(=O)OCCO,[NH-]C(O)C(=O)OCCO,51.5
N[C](O)C(=O)OCCO,N[C-](O)C(=O)OCCO,30.7
NC([O])C(=O)OCCO,NC([O-])C(=O)OCCO,74.8
NC(O)C(=O)OCC[O],NC(O)C(=O)OCC[O-],52.9